## Interaction energies (calculated, isolated molecules, molecules kept rigid in the shapes that they have in contact, zero with the same shapes far apart, from a machine-learned potential, ±0.1 kcal/mol)

### CP and O=S=O, P···S

{"distance_angstrom": 2.91, "energy_kcal_per_mol": -2.4}
{"distance_angstrom": 3.11, "energy_kcal_per_mol": -3.7}
{"distance_angstrom": 3.31, "energy_kcal_per_mol": -4.0}
{"distance_angstrom": 3.51, "energy_kcal_per_mol": -3.8}
{"distance_angstrom": 3.71, "energy_kcal_per_mol": -3.4}
{"distance_angstrom": 4.01, "energy_kcal_per_mol": -2.7}
{"distance_angstrom": 4.31, "energy_kcal_per_mol": -2.0}
{"distance_angstrom": 4.81, "energy_kcal_per_mol": -1.2}
{"distance_angstrom": 5.31, "energy_kcal_per_mol": -0.8}
{"distance_angstrom": 6.31, "energy_kcal_per_mol": -0.3}
{"distance_angstrom": 7.31, "energy_kcal_per_mol": -0.2}
{"distance_angstrom": 9.31, "energy_kcal_per_mol": -0.1}

### C/N=C(/C)Cl and O=c1cccc[nH]1, Cl···N

{"distance_angstrom": 2.95, "energy_kcal_per_mol": -2.8}
{"distance_angstrom": 3.15, "energy_kcal_per_mol": -5.7}
{"distance_angstrom": 3.35, "energy_kcal_per_mol": -6.3}
{"distance_angstrom": 3.55, "energy_kcal_per_mol": -5.9}
{"distance_angstrom": 3.75, "energy_kcal_per_mol": -5.2}
{"distance_angstrom": 4.05, "energy_kcal_per_mol": -3.9}
{"distance_angstrom": 4.35, "energy_kcal_per_mol": -2.9}
{"distance_angstrom": 4.85, "energy_kcal_per_mol": -1.7}
{"distance_angstrom": 5.35, "energy_kcal_per_mol": -1.0}
{"distance_angstrom": 6.35, "energy_kcal_per_mol": -0.4}
{"distance_angstrom": 7.35, "energy_kcal_per_mol": -0.2}
{"distance_angstrom": 9.35, "energy_kcal_per_mol": 0.0}

### c1ccccc1 and Clc1ccccc1, C···Cl

{"distance_angstrom": 3.31, "energy_kcal_per_mol": -2.1}
{"distance_angstrom": 3.51, "energy_kcal_per_mol": -3.5}
{"distance_angstrom": 3.71, "energy_kcal_per_mol": -3.8}
{"distance_angstrom": 3.91, "energy_kcal_per_mol": -3.6}
{"distance_angstrom": 4.11, "energy_kcal_per_mol": -3.2}
{"distance_angstrom": 4.41, "energy_kcal_per_mol": -2.5}
{"distance_angstrom": 4.71, "energy_kcal_per_mol": -1.9}
{"distance_angstrom": 5.21, "energy_kcal_per_mol": -1.1}
{"distance_angstrom": 5.71, "energy_kcal_per_mol": -0.7}
{"distance_angstrom": 6.71, "energy_kcal_per_mol": -0.3}
{"distance_angstrom": 7.71, "energy_kcal_per_mol": -0.1}
{"distance_angstrom": 9.71, "energy_kcal_per_mol": 0.0}